Computed positions (Å) and forces (eV/Å, ±0.009), a distorted molecule. Atoms in the order of the SMILES, hydrogens last

FC(F)[C@H]1C=C[C@@H](c2ccco2)C=C1:

Energy above the relaxed shape: 1.66 eV

Positions:
F1 -3.74 0.17 -0.69
C2 -2.69 0.71 0.18
F3 -3.23 1.54 1.09
C4 -2.05 -0.46 0.94
C5 -1.50 -1.51 -0.11
C6 -0.21 -1.71 -0.31
C7 0.88 -0.99 0.50
C8 1.57 -0.09 -0.39
C9 2.97 0.04 -0.73
C10 3.04 1.17 -1.63
C11 1.72 1.67 -1.75
O12 0.92 0.99 -0.99
C13 0.29 -0.19 1.56
C14 -1.02 0.03 1.78
H15 -2.01 1.22 -0.44
H16 -2.88 -0.95 1.48
H17 -2.25 -2.00 -0.68
H18 0.12 -2.38 -0.97
H19 1.53 -1.70 0.90
H20 3.64 -0.58 -0.46
H21 3.92 1.49 -2.15
H22 1.36 2.53 -2.26
H23 0.99 0.23 2.34
H24 -1.43 0.60 2.69

Forces:
F1 1.60 1.27 1.67
C2 -1.75 -2.57 0.05
F3 -0.45 0.13 -0.49
C4 -1.47 -1.98 -3.12
C5 -0.33 1.71 1.25
C6 -0.74 2.17 2.97
C7 -2.83 -0.04 -1.50
C8 4.76 2.65 -2.27
C9 -7.67 4.27 -2.02
C10 -1.65 -0.20 0.29
C11 4.50 -0.33 -0.22
O12 -2.27 -2.35 1.71
C13 -0.24 1.28 3.45
C14 0.93 1.31 2.70
H15 0.70 0.80 -0.90
H16 0.30 0.29 -0.04
H17 -0.47 -0.45 -0.47
H18 1.13 -2.38 -2.50
H19 1.25 -0.90 0.45
H20 4.58 -3.93 1.72
H21 -0.03 0.25 -0.06
H22 -0.41 0.19 -0.15
H23 -0.70 -0.41 -1.07
H24 1.26 -0.78 -1.45